Reaction thermochemistry (computed, gas phase, 298.15 K, from a machine-learned potential, ±3 kJ/mol):

reaction	heat of reaction (kJ/mol)	Gibbs energy of reaction (kJ/mol)
C[Si](C)(CCl)c1ncn[nH]1 + hydrogen chloride, Cl = C[Si](C)(C)c1ncn[nH]1 + chlorine, ClCl	110	107
C[Si](C)(C)c1nc([N+](=O)[O-])no1 + water, O = C[Si](C)(C)c1ncno1 + nitric acid, O[N+](=O)[O-]	77	72
C[Si](C)(CCl)c1ncns1 + hydrogen chloride, Cl = C[Si](C)(C)c1ncns1 + chlorine, ClCl	106	104
C[Si](C)(C)c1noc([N+](=O)[O-])n1 + water, O = C[Si](C)(C)c1ncon1 + nitric acid, O[N+](=O)[O-]	67	61